## Bond dissociation enthalpy by substituent (computed, isolated molecules, 298.15 K, machine-learned potential, ±0.02 eV)

substituent: molecule | product | bond dissociation enthalpy (eV)
methyl: CCOC(=O)CC=O | CCOC(=O)[CH]C=O + [H] | 3.930
acetamido: CC(=O)NCOC(=O)CC=O | CC(=O)NCOC(=O)[CH]C=O + [H] | 3.938
phenyl: O=CCC(=O)OCc1ccccc1 | O=C[CH]C(=O)OCc1ccccc1 + [H] | 3.940
methoxy: COCOC(=O)CC=O | COCOC(=O)[CH]C=O + [H] | 3.940
ethyl: CCCOC(=O)CC=O | CCCOC(=O)[CH]C=O + [H] | 3.942
4-nitrophenyl: O=CCC(=O)OCc1ccc([N+](=O)[O-])cc1 | O=C[CH]C(=O)OCc1ccc([N+](=O)[O-])cc1 + [H] | 3.948
methoxycarbonyl: COC(=O)COC(=O)CC=O | COC(=O)COC(=O)[CH]C=O + [H] | 3.956
hydroxymethyl: O=CCC(=O)OCCO | O=C[CH]C(=O)OCCO + [H] | 4.042

ethynyl: C#CC(N)C(=O)NCS | C#C[CH]N + O=[C]NCS | 3.049
methylthio: CSC(N)C(=O)NCS | CS[CH]N + O=[C]NCS | 3.513
chloro: NC(Cl)C(=O)NCS | N[CH]Cl + O=[C]NCS | 3.607
H: NCC(=O)NCS | [CH2]N + O=[C]NCS | 3.634
methyl: CC(N)C(=O)NCS | C[CH]N + O=[C]NCS | 3.650
benzyl: NC(Cc1ccccc1)C(=O)NCS | N[CH]Cc1ccccc1 + O=[C]NCS | 3.682
aminomethyl: NCC(N)C(=O)NCS | N[CH]CN + O=[C]NCS | 3.684
hydroxy: NC(O)C(=O)NCS | N[CH]O + O=[C]NCS | 3.843